Conformers (computed, isolated molecules, atoms numbered as in the SMILES, hydrogens last, ±0.4 kJ/mol):

**CC(=O)N[C@H]1N[C@H]2S[C@@H](C(C)(C)C)[C@@](Br)(C#N)C[C@H]2S1**

conformer	shape	ΔE (kJ/mol)
1	C1-C2-N4-C5 -171°; C2-N4-C5-N6 -55°; S8-C9-C10-C11 -72°; hydrogen bond N6-H···O3 2.08 Å	0.00
2	C1-C2-N4-C5 -174°; C2-N4-C5-N6 -54°; S8-C9-C10-C11 171°; hydrogen bond N6-H···O3 2.08 Å	0.77
3	C1-C2-N4-C5 174°; C2-N4-C5-N6 112°; S8-C9-C10-C11 -72°	2.59
4	C1-C2-N4-C5 -174°; C2-N4-C5-N6 74°; S8-C9-C10-C11 -73°	4.95
5	C1-C2-N4-C5 -173°; C2-N4-C5-N6 68°; S8-C9-C10-C11 -144°; N6 on C7 axial; C10 on C9 axial; Br15 on C14 axial; C16 on C14 equatorial; S20 on C19 equatorial	5.55

**CCO/N=C/N(C(=O)c1cnno1)[C@@]1(Cl)CC[C@H](C(F)F)CC1**

conformer	shape	ΔE (kJ/mol)
1	C1-C2-O3-N4 -71°; C2-O3-N4-C5 174°; N4-C5-N6-C7 40°; C5-N6-C7-O8 -147°; N6-C7-C9-C10 -164°; N6 on C14 equatorial; Cl15 on C14 axial; C19 on C18 equatorial	0.00
2	C1-C2-O3-N4 179°; C2-O3-N4-C5 180°; N4-C5-N6-C7 -42°; C5-N6-C7-O8 147°; N6-C7-C9-C10 163°; N6 on C14 equatorial; Cl15 on C14 axial; C19 on C18 equatorial	3.05
3	C1-C2-O3-N4 178°; C2-O3-N4-C5 177°; N4-C5-N6-C7 39°; C5-N6-C7-O8 -146°; N6-C7-C9-C10 -163°; N6 on C14 equatorial; Cl15 on C14 axial; C19 on C18 equatorial	4.51
4	C1-C2-O3-N4 72°; C2-O3-N4-C5 -178°; N4-C5-N6-C7 46°; C5-N6-C7-O8 -155°; N6-C7-C9-C10 -158°; N6 on C14 equatorial; Cl15 on C14 axial; C19 on C18 equatorial	7.82
5	C1-C2-O3-N4 72°; C2-O3-N4-C5 -176°; N4-C5-N6-C7 33°; C5-N6-C7-O8 -141°; N6-C7-C9-C10 41°; N6 on C14 equatorial; Cl15 on C14 axial; C19 on C18 equatorial	10.67